**Computed bonds broken and formed (isolated molecules, 298.15 K, bond dissociation enthalpies in kJ/mol, ±2 kJ/mol)**

C=CCC(O)(C#N)COC + OO (hydrogen peroxide) → COO (methyl hydroperoxide) + C=CCC(O)(C#N)CO; broken O-C in C=CCC(O)(C#N)COC 367.0, O-O in OO (hydrogen peroxide) 209.5; formed O-O in COO (methyl hydroperoxide) 184.3, C-O in C=CCC(O)(C#N)CO 406.6; ΔH 576.5 - 590.9 = -14.4 kJ/mol